Enthalpies of homolysis, calculated (isolated molecules, 298.15 K, some bonds left out, from a machine-learned potential, ±0.5 kcal/mol):

**C#CN1CCC(N)CC1**

| bond | radicals formed | enthalpy of homolysis (kcal/mol) |
| --- | --- | --- |
| C-N | [C]#C + NC1CC[N]CC1 | 115.5 |
| C-N | C#CN1CC[CH]CC1 + [NH2] | 86.9 |
| C-H | [C]#CN1CCC(N)CC1 + [H] | 113.0 |
| C-H | C#CN1[CH]CC(N)CC1 + [H] | 93.4 |
| C-H | C#CN1C[CH]C(N)CC1 + [H] | 100.9 |
| C-H | C#CN1CC[C](N)CC1 + [H] | 91.3 |
| N-H | C#CN1CCC([NH])CC1 + [H] | 100.9 |

**C#CN1CCC(O)CC1**

| bond | radicals formed | enthalpy of homolysis (kcal/mol) |
| --- | --- | --- |
| C-N | [C]#C + OC1CC[N]CC1 | 115.1 |
| C-O | C#CN1CC[CH]CC1 + [OH] | 95.8 |
| C-H | [C]#CN1CCC(O)CC1 + [H] | 112.6 |
| C-H | C#CN1[CH]CC(O)CC1 + [H] | 93.5 |
| C-H | C#CN1C[CH]C(O)CC1 + [H] | 101.1 |
| C-H | C#CN1CC[C](O)CC1 + [H] | 94.4 |
| O-H | C#CN1CCC([O])CC1 + [H] | 106.3 |

**C#CN1CCC(S)CC1**

| bond | radicals formed | enthalpy of homolysis (kcal/mol) |
| --- | --- | --- |
| C-N | [C]#C + SC1CC[N]CC1 | 115.3 |
| C-S | C#CN1CC[CH]CC1 + [SH] | 74.9 |
| C-H | [C]#CN1CCC(S)CC1 + [H] | 113.6 |
| C-H | C#CN1[CH]CC(S)CC1 + [H] | 93.4 |
| C-H | C#CN1C[CH]C(S)CC1 + [H] | 100.9 |
| C-H | C#CN1CC[C](S)CC1 + [H] | 93.6 |
| S-H | C#CN1CCC([S])CC1 + [H] | 87.9 |

**C#CN1CCCCC1**

| bond | radicals formed | enthalpy of homolysis (kcal/mol) |
| --- | --- | --- |
| C-N | [C]#C + C1CC[N]CC1 | 115.2 |
| C-H | [C]#CN1CCCCC1 + [H] | 112.7 |
| C-H | C#CN1[CH]CCCC1 + [H] | 93.4 |
| C-H | C#CN1C[CH]CCC1 + [H] | 100.4 |
| C-H | C#CN1CC[CH]CC1 + [H] | 99.4 |

**C1CC(C2CC2)CCN1**

| bond | radicals formed | enthalpy of homolysis (kcal/mol) |
| --- | --- | --- |
| C-C | [CH]1CCNCC1 + [CH]1CC1 | 98.4 |
| C-H | [CH]1CC(C2CC2)CCN1 + [H] | 91.8 |
| C-H | [CH]1CNCCC1C1CC1 + [H] | 100.4 |
| C-H | C1C[C](C2CC2)CCN1 + [H] | 96.4 |
| C-H | C1CC([C]2CC2)CCN1 + [H] | 106.6 |
| C-H | [CH]1CC1C1CCNCC1 + [H] | 108.8 |
| N-H | C1CC(C2CC2)CC[N]1 + [H] | 95.2 |

**C=CC1CCN(C)CC1**

| bond | radicals formed | enthalpy of homolysis (kcal/mol) |
| --- | --- | --- |
| C-C | [CH]=C + CN1CC[CH]CC1 | 100.2 |
| C-N | C=CC1CC[N]CC1 + [CH3] | 80.8 |
| C-H | [CH]=CC1CCN(C)CC1 + [H] | 111.0 |
| C-H | C=[C]C1CCN(C)CC1 + [H] | 107.9 |
| C-H | C=C[C]1CCN(C)CC1 + [H] | 84.0 |
| C-H | C=CC1[CH]CN(C)CC1 + [H] | 100.7 |
| C-H | C=CC1C[CH]N(C)CC1 + [H] | 92.1 |
| C-H | [CH2]N1CCC(C=C)CC1 + [H] | 92.7 |

**C=CC1CCN(F)CC1**

| bond | radicals formed | enthalpy of homolysis (kcal/mol) |
| --- | --- | --- |
| C-C | [CH]=C + FN1CC[CH]CC1 | 100.1 |
| F-N | C=CC1CC[N]CC1 + [F] | 72.4 |
| C-H | [CH]=CC1CCN(F)CC1 + [H] | 111.2 |
| C-H | C=[C]C1CCN(F)CC1 + [H] | 108.2 |
| C-H | C=C[C]1CCN(F)CC1 + [H] | 84.3 |
| C-H | C=CC1[CH]CN(F)CC1 + [H] | 100.7 |

**C=CC1CCN(N)CC1**

| bond | radicals formed | enthalpy of homolysis (kcal/mol) |
| --- | --- | --- |
| C-C | [CH]=C + NN1CC[CH]CC1 | 100.2 |
| N-N | C=CC1CC[N]CC1 + [NH2] | 64.3 |
| C-H | [CH]=CC1CCN(N)CC1 + [H] | 111.0 |
| C-H | C=[C]C1CCN(N)CC1 + [H] | 108.0 |
| C-H | C=C[C]1CCN(N)CC1 + [H] | 84.0 |
| C-H | C=CC1[CH]CN(N)CC1 + [H] | 100.6 |
| C-H | C=CC1C[CH]N(N)CC1 + [H] | 92.8 |
| N-H | C=CC1CCN([NH])CC1 + [H] | 81.4 |